Computed forces (±0.009 eV/Å), one bond to hydrogen stretched or pressed. Atoms in the order of the SMILES, hydrogens last

molecule	bond	relaxed length (Å)	length (Å)	force on H, away from its neighbour (eV/Å)	energy above the relaxed shape (eV)
Nc1ccc([C@@H]2CC[C@H]2[N+](=O)[O-])cc1	N1–H16	1.01	0.89	8.18	0.43
O=C(O)CCc1cccc(B(O)O)c1	O13–H24	0.96	1.25	-6.06	1.20